**Heats of reaction (computed, isolated molecules, 298.15 K, from a machine-learned potential, ±3 kJ/mol)**

| reaction | ΔH (kJ/mol) |
| --- | --- |
| O=CN1CCOC(F)C1 + ClCl (chlorine) → O=CN1CCOC(F)(Cl)C1 + Cl (hydrogen chloride) | -127.1 |
| O=CN1CCOC(F)C1 + OO (hydrogen peroxide) → O=C(O)N1CCOC(F)C1 + O (water) | -343.3 |
| O=CN1CCOC(F)C1 + ClCl (chlorine) → O=CN1CC(F)OC(Cl)C1 + Cl (hydrogen chloride) | -122.3 |